**Computed heats of reaction (isolated molecules, 298.15 K, machine-learned potential, ±1 kcal/mol)**

reaction                                                                                                                                 type                                             heat of reaction (kcal/mol)  ΔG (kcal/mol)  log10 K
C#CC(C=C)CC(C=C)c1ccc([N+](=O)[O-])cc1 + O[N+](=O)[O-] (nitric acid) → C#CC(C=C)CC(C=C)c1ccc([N+](=O)[O-])c([N+](=O)[O-])c1 + O (water)  nitration of the aromatic ring with nitric acid  -18.8                        -16.9          12.4
C#CC(C=C)CC(C=C)c1ccc([N+](=O)[O-])cc1 + ClCl (chlorine) → C#CC(C=C)CC(C=C)c1ccc([N+](=O)[O-])c(Cl)c1 + Cl (hydrogen chloride)           chlorination of the aromatic ring                -22.3                        -21.5          15.8
C#CC(C=C)CC(C=C)c1ccc([N+](=O)[O-])cc1 + 3 [H][H] (hydrogen) → C#CC(C=C)CC(C=C)c1ccc(N)cc1 + 2 O (water)                                 reduction of the nitro group with hydrogen       -107.3                       -104.3         76.5
C#CC(C=C)CC(C=C)c1ccc([N+](=O)[O-])cc1 + C=CC=C (1,3-butadiene) → C#CC(C=C)CC(c1ccc([N+](=O)[O-])cc1)C1CC=CCC1                           Diels-Alder reaction with 1,3-butadiene          -39.8                        -24.7          18.1
C#CCC(C=C)CC(C=C)Oc1ccccc1 + C (methane) → C#CCC (ethylacetylene) + C=CCCC(C=C)Oc1ccccc1                                                 exchange of groups with methane                  3.1                          0.5            -0.4
C#CCC(C=C)CC(C=C)Oc1ccccc1 + ClCl (chlorine) → C#CC(Cl)C(C=C)CC(C=C)Oc1ccccc1 + Cl (hydrogen chloride)                                   chlorination of a saturated carbon               -26.3                        -25.6          18.8
C#CCC(C=C)CC(C=C)Oc1ccccc1 + C=CC=C (1,3-butadiene) → C#CCC(CC(C=C)Oc1ccccc1)C1CC=CCC1                                                   Diels-Alder reaction with 1,3-butadiene          -37.5                        -22.1          16.2
C#CCC(C=C)CC(C=C)Oc1ccccc1 + C (methane) → C#CC (propyne) + C=CC(C)CC(C=C)Oc1ccccc1                                                      exchange of groups with methane                  2.2                          0.8            -0.6
C#CCC(C=C)CC(C=C)c1ccc(C#N)cc1 + ClCl (chlorine) → C#CC(Cl)C(C=C)CC(C=C)c1ccc(C#N)cc1 + Cl (hydrogen chloride)                           chlorination of a saturated carbon               -24.9                        -23.8          17.5
C#CCC(C=C)CC(C=C)c1ccc(C#N)cc1 + [H][H] (hydrogen) → C#CCC(C=C)CC(CC)c1ccc(C#N)cc1                                                       hydrogenation of the C=C bond                    -31.2                        -22.3          16.3
C#CCC(C=C)CC(C=C)c1ccc(C#N)cc1 + C (methane) → C#CCC(C=C)CC(C=C)c1ccc(C)cc1 + C#N (hydrogen cyanide)                                     exchange of groups with methane                  10.1                         8.9            -6.6
C#CCC(C=C)CC(C=C)c1ccc(C#N)cc1 + O (water) → C#CCC(C=C)CC(CCO)c1ccc(C#N)cc1                                                              addition of water to the C=C bond                -6.8                         4.3            -3.1